**Conformers of Nc1nccc2ccc3c(c12)[C@H](/N=C/[C@H]1CCCCS1)C[C@@H]3C=O, calculated (gas phase, atoms numbered as in the SMILES, hydrogens last, ±0.4 kJ/mol)**

conformer	shape	relative energy (kJ/mol)
1	H25-N1-C2-N3 -11°; C10-C12-N13-C14 -116°; N13-C14-C15-C16 0°; C21-C22-C23-O24 14°; C14 on C15 axial; hydrogen bond N1-H···N13 1.92 Å	0.0
2	H25-N1-C2-N3 -11°; C10-C12-N13-C14 132°; N13-C14-C15-C16 -15°; C21-C22-C23-O24 -144°; C14 on C15 axial	5.3
3	H25-N1-C2-N3 -12°; C10-C12-N13-C14 -18°; N13-C14-C15-C16 -127°; C21-C22-C23-O24 -120°; C14 on C15 axial; hydrogen bond N1-H···N13 2.24 Å	11.0
4	H25-N1-C2-N3 -10°; C10-C12-N13-C14 -44°; N13-C14-C15-C16 -120°; C21-C22-C23-O24 138°; C14 on C15 equatorial; hydrogen bond N1-H···N13 1.94 Å	14.2
5	H25-N1-C2-N3 -12°; C10-C12-N13-C14 -26°; N13-C14-C15-C16 128°; C21-C22-C23-O24 1°; hydrogen bond N1-H···N13 2.11 Å	22.7